Relaxed molecules, calculated positions (Å). Atoms in the order of the SMILES, hydrogens last

# C=C(C)/C(C)=C/C(=O)O

Bonds of each atom but hydrogen, with their lengths:
C1: C2 1.341, H10 1.082, H11 1.078
C2: C1 1.341, C3 1.504, C4 1.478
C3: C2 1.504, H12 1.087, H13 1.090, H14 1.090
C4: C2 1.478, C5 1.500, C6 1.351
C5: C4 1.500, H15 1.090, H16 1.082, H17 1.090
C6: C4 1.351, C7 1.473, H18 1.078
C7: C6 1.473, O8 1.207, O9 1.355
O8: C7 1.207
O9: C7 1.355, H19 0.965

atom	x (Å)	y (Å)	z (Å)
C1	1.834	0.690	-1.533
C2	0.781	-0.021	-1.104
C3	0.228	-1.131	-1.955
C4	0.150	0.272	0.200
C5	0.742	1.371	1.032
C6	-0.922	-0.456	0.581
C7	-1.683	-0.316	1.834
O8	-1.506	0.448	2.752
O9	-2.696	-1.216	1.855
H10	2.289	0.469	-2.489
H11	2.263	1.495	-0.958
H12	0.808	-1.222	-2.870
H13	-0.811	-0.944	-2.227
H14	0.263	-2.087	-1.433
H15	0.708	2.312	0.483
H16	0.211	1.488	1.967
H17	1.790	1.154	1.240
H18	-1.299	-1.233	-0.064
H19	-3.151	-1.075	2.694

# Cl/C=C\C=C/Cc1ccccc1

Bonds of each atom but hydrogen, with their lengths:
Cl1: C2 1.725
C2: Cl1 1.725, C3 1.339, H13 1.078
C3: C2 1.339, C4 1.449, H14 1.081
C4: C3 1.449, C5 1.343, H15 1.082
C5: C4 1.343, C6 1.498, H16 1.084
C6: C5 1.498, C7 1.514, H17 1.091, H18 1.090
C7: C6 1.514, C8 1.395, C12 1.392
C8: C7 1.395, C9 1.389, H19 1.083
C9: C8 1.389, C10 1.392, H20 1.081
C10: C9 1.392, C11 1.389, H21 1.081
C11: C10 1.389, C12 1.392, H22 1.081
C12: C7 1.392, C11 1.392, H23 1.083

atom	x (Å)	y (Å)	z (Å)
Cl1	-4.706	0.829	-2.221
C2	-3.050	0.980	-2.679
C3	-2.049	0.322	-2.081
C4	-2.191	-0.599	-0.971
C5	-1.182	-1.241	-0.359
C6	0.278	-1.132	-0.676
C7	1.038	-0.415	0.419
C8	0.640	0.857	0.830
C9	1.337	1.529	1.826
C10	2.440	0.934	2.432
C11	2.841	-0.334	2.031
C12	2.141	-1.004	1.031
H13	-2.895	1.662	-3.499
H14	-1.062	0.521	-2.475
H15	-3.198	-0.765	-0.612
H16	-1.430	-1.882	0.479
H17	0.695	-2.134	-0.792
H18	0.433	-0.616	-1.623
H19	-0.226	1.318	0.372
H20	1.018	2.515	2.135
H21	2.978	1.454	3.212
H22	3.694	-0.806	2.498
H23	2.457	-1.993	0.722